# Bond dissociation enthalpies (calculated, isolated molecules, 298.15 K, some bonds left out, ±1.9 kJ/mol)

## ClC#Cc1nnsn1

bond	radicals formed	bond dissociation enthalpy (kJ/mol)
C-Cl	[Cl] + [C]#Cc1nnsn1	465.7
C-C	[C]#CCl + [c]1nnsn1	585.2

## ClC#Cn1ncnn1

bond	radicals formed	bond dissociation enthalpy (kJ/mol)
C-Cl	[Cl] + [C]#Cn1ncnn1	449.1
C-N	[C]#CCl + C1=N[N]N=N1	504.2
C-H	ClC#Cn1n[c]nn1 + [H]	509.5

## ClC12CCCC1CC2

bond	radicals formed	bond dissociation enthalpy (kJ/mol)
C-Cl	[Cl] + C1C[C]2CCC2C1	379.7
C-H	ClC12[CH]CCC1CC2 + [H]	407.4
C-H	ClC12CC[CH]C1CC2 + [H]	411.6
C-H	ClC12C[CH]CC1CC2 + [H]	413.2
C-H	ClC12[CH]CC1CCC2 + [H]	414.6
C-H	ClC12C[CH]C1CCC2 + [H]	416.9
C-H	ClC12CCC[C]1CC2 + [H]	431.9

## ClC1CCCCCC1

bond	radicals formed	bond dissociation enthalpy (kJ/mol)
C-Cl	[Cl] + [CH]1CCCCCC1	348.2
C-H	Cl[C]1CCCCCC1 + [H]	391.8
C-H	ClC1[CH]CCCCC1 + [H]	397.8
C-H	ClC1C[CH]CCCC1 + [H]	400.2
C-H	ClC1CC[CH]CCC1 + [H]	401.2

## ClC1CCCCCN1

bond	radicals formed	bond dissociation enthalpy (kJ/mol)
C-Cl	[Cl] + [CH]1CCCCCN1	343.5
C-H	ClC1CCCC[CH]N1 + [H]	386.5
C-H	Cl[C]1CCCCCN1 + [H]	392.0
C-H	ClC1[CH]CCCCN1 + [H]	403.9
C-H	ClC1CC[CH]CCN1 + [H]	407.7
C-H	ClC1C[CH]CCCN1 + [H]	409.7
N-H	ClC1CCCCC[N]1 + [H]	413.4
C-H	ClC1CCC[CH]CN1 + [H]	414.0

## ClC1CCCCCO1

bond	radicals formed	bond dissociation enthalpy (kJ/mol)
C-Cl	[Cl] + [CH]1CCCCCO1	341.4
C-H	Cl[C]1CCCCCO1 + [H]	393.6
C-H	ClC1CCCC[CH]O1 + [H]	396.0
C-H	ClC1[CH]CCCCO1 + [H]	399.5
C-H	ClC1CC[CH]CCO1 + [H]	402.5
C-H	ClC1C[CH]CCCO1 + [H]	402.7
C-H	ClC1CCC[CH]CO1 + [H]	403.4

## ClC1CCCCSC1

bond	radicals formed	bond dissociation enthalpy (kJ/mol)
C-Cl	[Cl] + [CH]1CCCCSC1	349.6
C-H	ClC1[CH]SCCCC1 + [H]	383.7
C-H	ClC1CCC[CH]SC1 + [H]	386.8
C-H	Cl[C]1CCCCSC1 + [H]	395.5
C-H	ClC1[CH]CCCSC1 + [H]	400.7
C-H	ClC1C[CH]CCSC1 + [H]	404.4
C-H	ClC1CC[CH]CSC1 + [H]	405.7

## ClC1CCCNC1

bond	radicals formed	bond dissociation enthalpy (kJ/mol)
C-Cl	[Cl] + [CH]1CCCNC1	365.1
C-H	ClC1CC[CH]NC1 + [H]	391.6
N-H	ClC1CCC[N]C1 + [H]	402.4
C-H	Cl[C]1CCCNC1 + [H]	408.3
C-H	ClC1[CH]CCNC1 + [H]	410.5
C-H	ClC1C[CH]CNC1 + [H]	418.4